Calculated positions (nm) and forces (kJ/mol/nm, ±9), distorted molecules. Atoms in the order of the SMILES, hydrogens last

## C=C/C=C(/C(=O)OC(C)=O)c1cccs1

Energy above the relaxed shape: 37.2 kJ/mol

atom	x (nm)	y (nm)	z (nm)	Fx (kJ/mol/nm)	Fy (kJ/mol/nm)	Fz (kJ/mol/nm)
C1	0.1052	0.2529	0.3347	-1240	-493	-125
C2	0.0891	0.1866	0.2198	-154	-588	-1386
C3	-0.0428	0.1436	0.1681	1366	1155	1394
C4	-0.0624	0.0824	0.0527	-603	-1810	-1544
C5	-0.2065	0.0458	0.0214	-1070	728	-317
O6	-0.3044	0.0954	0.0726	1373	-721	-518
O7	-0.2252	-0.0418	-0.0902	641	320	1223
C8	-0.1752	-0.1703	-0.0692	-1218	1646	-2926
C9	-0.1658	-0.2382	-0.2027	528	249	536
O10	-0.1510	-0.2115	0.0370	727	-1055	2368
C11	0.0455	0.0321	-0.0399	-1566	982	1365
C12	0.1336	-0.0679	-0.0186	426	-1064	1071
C13	0.2225	-0.0852	-0.1257	338	351	-1179
C14	0.1987	0.0023	-0.2284	-1246	423	1337
S15	0.0661	0.1071	-0.1894	598	-78	-805
H16	0.1999	0.2836	0.3697	748	289	271
H17	0.0171	0.2705	0.3969	376	96	-114
H18	0.1715	0.1613	0.1502	-266	332	746
H19	-0.1278	0.1709	0.2275	-419	-45	172
H20	-0.2528	-0.2177	-0.2635	-168	-109	24
H21	-0.1496	-0.3422	-0.1813	-42	-470	-322
H22	-0.0788	-0.1959	-0.2537	-29	-95	16
H23	0.1351	-0.1304	0.0714	-109	393	-380
H24	0.3024	-0.1558	-0.1340	184	-381	268
H25	0.2458	0.0182	-0.3198	823	-58	-1175

## O[C@H](CCl)[C@@H](O)Cc1cccs1

Energy above the relaxed shape: 91.1 kJ/mol

atom	x (nm)	y (nm)	z (nm)	Fx (kJ/mol/nm)	Fy (kJ/mol/nm)	Fz (kJ/mol/nm)
O1	0.0170	0.0496	-0.2837	-1711	-234	396
C2	0.1163	0.0355	-0.1877	-52	993	-1093
C3	0.2216	-0.0562	-0.2304	483	-3316	-516
Cl4	0.3017	-0.0059	-0.3802	121	267	-81
C5	0.0453	-0.0174	-0.0733	-1166	-1085	5489
O6	0.1454	-0.0391	0.0381	-76	303	-1948
C7	-0.0622	0.0834	-0.0097	-85	-2138	-1703
C8	-0.1264	0.0263	0.1130	559	1206	382
C9	-0.0989	0.0700	0.2407	-49	-2071	440
C10	-0.1670	-0.0142	0.3388	410	1962	937
C11	-0.2572	-0.0965	0.2833	-1686	-1986	690
S12	-0.2463	-0.0947	0.1129	-423	-272	-488
H13	0.0482	0.0754	-0.3679	890	365	-1052
H14	0.1576	0.1324	-0.1626	338	320	163
H15	0.1815	-0.1631	-0.2519	289	1831	265
H16	0.2942	-0.0722	-0.1524	398	315	98
H17	-0.0030	-0.1183	-0.0871	373	1070	-441
H18	0.0990	-0.0553	0.1201	-459	-17	41
H19	-0.1375	0.0936	-0.0885	76	468	123
H20	-0.0126	0.1757	0.0120	152	502	101
H21	-0.0177	0.1369	0.2629	-74	310	69
H22	-0.1612	-0.0013	0.4481	130	-6	-722
H23	-0.3338	-0.1641	0.3380	1561	1215	-1150